Calculated geometry (gas phase, Å, at the energy minimum)

**COc1ccc(C[P@@H]C(F)F)cc1, C9H11F2OP**

24
COc1ccc(C[P@@H]C(F)F)cc1 C9H11F2OP
C 1.6231 0.7518 -0.8661
H 0.1139 -3.0683 -1.4348
H 0.2390 4.0728 0.8430
O 0.9441 2.9826 -0.7763
H 0.0185 -2.4972 1.8939
C 0.7759 1.7160 -0.3139
H 2.1934 -1.3020 -0.8974
C -1.9817 -2.4292 -0.4317
C -0.2321 0.0074 1.0494
H 1.4750 -2.8620 0.9933
H -0.9629 -0.2731 1.7974
H -0.9497 3.7654 -0.4477
C 0.6004 -0.9638 0.5078
P -0.4771 -3.5085 -0.2285
H 2.3459 1.0615 -1.6070
H 0.3847 4.9071 -0.7190
H -1.7850 -1.4020 -0.7339
C 1.5304 -0.5659 -0.4596
C 0.4876 -2.4036 0.9138
F -2.8166 -2.9889 -1.3473
C 0.0992 3.9793 -0.2353
H -0.8218 2.0661 1.0919
F -2.6479 -2.3882 0.7602
C -0.1563 1.3426 0.6477

Rotational constants (GHz): 1.318, 0.342, 0.311

**OCCN1C[C@@H]2CCSC[C@@H]3CCC[C@]32C1, C13H23NOS**

39
OCCN1C[C@@H]2CCSC[C@@H]3CCC[C@]32C1 C13H23NOS
C -0.5026 -1.4113 1.3070
H -2.4681 -1.3429 -0.6950
H 3.0116 -1.9467 -0.8535
H -1.6368 1.8427 -2.7995
C -1.0620 0.0173 1.2273
C -2.5756 0.0270 1.0062
N 0.8356 -1.3296 0.7343
H 1.6387 -0.1082 -0.7907
C -1.5628 1.0946 -2.0077
H 1.5499 1.1644 1.5161
H -0.4605 -1.7956 2.3261
C 0.4742 2.4403 -1.3903
O 3.5378 -1.8541 1.1464
H -1.1292 -2.0998 0.7179
C -3.0857 -0.5229 -0.3268
H -0.8943 0.4998 2.1924
C -0.7522 1.6785 -0.8589
H -1.0672 0.2265 -2.4441
S -3.2799 0.6946 -1.6427
H 0.8571 -3.0840 -0.4609
H 0.2346 2.3315 1.5768
H 0.9228 1.8701 -2.2073
C 1.4529 2.5504 -0.2041
C 1.3877 -2.6281 0.3904
H 2.9012 -1.2144 1.4886
H 1.5859 3.5816 0.1173
H 0.1901 3.4089 -1.7995
H -4.0911 -0.9237 -0.1979
H 3.3107 -3.4846 -0.0437
C 0.8212 1.6986 0.9071
H 2.4386 2.1760 -0.4765
H 0.1248 -0.9291 -1.2129
H -1.3935 2.3846 -0.3218
H 1.2645 -3.2809 1.2563
C 0.6721 -0.4264 -0.3992
H -2.9672 1.0370 1.1363
C 2.8673 -2.4979 0.0819
H -3.0099 -0.5758 1.8100
C -0.1408 0.7319 0.1943

Rotational constants (GHz): 0.723, 0.344, 0.284

**OCCN1C[C@@H]2CCSC[C@H]3CCC[C@@]32C1, C13H23NOS**

39
OCCN1C[C@@H]2CCSC[C@H]3CCC[C@@]32C1 C13H23NOS
H -1.4731 2.4750 2.4222
O -2.3668 2.7456 2.6665
H 2.0643 -2.9373 -0.5477
C -0.5144 1.0453 -0.4479
N -1.2835 0.9735 0.8050
H 3.0205 0.7567 -2.3994
H -0.6528 -0.3721 2.3264
H -1.0044 -1.3628 -0.5107
H -3.2990 0.6850 0.1862
C 0.5732 -0.0135 -0.2407
H 1.3456 -1.1669 -3.4606
H 2.2655 -0.1962 1.1035
H -2.1280 -0.8635 1.4886
H 1.2554 1.2064 1.4522
H 1.4867 1.6097 -2.2811
H 3.5815 1.2894 -0.1563
C 0.7085 -1.1269 -2.5782
S 0.2791 -2.8706 -2.1568
H 1.0678 -2.3103 1.4765
C 1.4146 -0.3951 -1.4587
C 2.5187 1.4225 -0.3505
H -0.2223 -0.6310 -2.8553
H 2.3105 2.4864 -0.2526
C -2.6542 1.4344 0.6720
H -0.4520 -3.0959 1.0895
H 0.9111 -4.2318 -0.4034
C 2.1469 0.9091 -1.7673
C 0.9989 -3.1506 -0.5105
H -2.6468 2.3297 0.0480
C 1.6646 0.5947 0.6501
C -1.1488 -0.3971 1.3519
C 0.3253 -2.4438 0.6856
H -3.3028 0.8992 2.6547
H -4.1948 2.2451 1.9390
C -3.2062 1.7992 2.0372
H -0.1293 2.0566 -0.5845
H 2.1917 -1.0651 -1.0810
C -0.3165 -1.1268 0.3084
H -1.1348 0.7940 -1.3205

Rotational constants (GHz): 0.763, 0.321, 0.273

**OCCN1C[C@@H]2CCSC[C@H]3CCC[C@]32C1, C13H23NOS**

39
OCCN1C[C@@H]2CCSC[C@H]3CCC[C@]32C1 C13H23NOS
H 2.8159 -0.4461 0.7995
C 0.0630 -0.3048 0.3683
H -1.4960 2.0886 -0.7409
S -0.9397 0.0209 3.8641
H 0.0408 -1.8507 -1.1670
H 1.1032 0.7082 2.0116
H -2.7906 -0.6415 2.4980
H 0.8864 -1.3648 3.5653
H 1.5774 -3.1735 0.8460
N -0.2480 0.7035 -1.7221
H -0.4178 -1.8845 2.5174
H -2.8620 1.5280 1.0798
H -0.5625 -2.3790 0.3905
C -2.3053 0.3095 2.7293
H -1.2491 1.8631 1.6764
H -2.3487 0.7982 -1.6046
H -0.8298 1.8064 -3.3677
C 2.1075 -1.1016 1.3057
H 1.3110 1.7768 -4.5113
H 0.3508 -0.5639 -3.3947
C -1.4109 0.1934 0.3058
C -1.9472 1.0534 1.4498
H 1.6757 0.1613 -1.0579
C 1.6117 -2.2061 0.3469
H 0.9854 1.5770 -0.2332
H 2.1261 1.1199 -3.0922
H -3.0112 0.8978 3.3161
C -1.4702 1.0165 -0.9974
C 1.1800 1.1321 -3.6436
O 0.8608 -0.1633 -4.1097
C 0.2007 -1.7670 -0.0929
H -2.0636 -0.6784 0.2126
H 0.3502 2.6449 -2.3398
C 0.8492 -0.3051 1.6940
H 2.2815 -2.3157 -0.5043
C 0.1392 -1.0081 2.8548
C 0.0671 1.6674 -2.7615
H 2.6175 -1.5034 2.1807
C 0.7518 0.5904 -0.6717

Rotational constants (GHz): 0.874, 0.311, 0.255

**c1nnnc2c1CCNCCC2, C8H12N4**

24
c1nnnc2c1CCNCCC2 C8H12N4
H -0.8411 -1.6802 -1.3865
H -2.7317 0.9004 -0.6492
H 0.4510 -1.6584 1.3702
C 1.3041 -0.4589 -0.1836
H 0.5001 2.0334 1.9131
C 0.1127 1.2064 1.3213
C 1.1387 0.8375 0.2991
N 2.9795 0.4549 -1.6326
C -1.7403 0.5852 -0.3215
H -1.1125 0.5634 -1.2189
C 2.2727 -0.5758 -1.1657
N 1.8705 1.8540 -0.1817
H 2.5080 -1.5345 -1.6117
H -1.0570 2.5659 0.1269
C -1.2032 1.6228 0.6576
H 1.0579 -2.5473 -0.0224
C 0.5175 -1.6492 0.2822
N 2.7653 1.6586 -1.1318
N -1.8202 -0.7563 0.2635
H -1.2903 -2.7270 -0.0395
H -2.7601 -1.1095 0.1805
H -0.0784 0.3606 1.9795
H -1.9418 1.7942 1.4416
C -0.9014 -1.7401 -0.2904

Rotational constants (GHz): 1.611, 0.840, 0.640

**CN(/C=C\c1ccc(C#N)cc1)C[S@@](C)=O, C12H14N2OS**

30
CN(/C=C\c1ccc(C#N)cc1)C[S@@](C)=O C12H14N2OS
H 3.6164 1.1939 0.4627
H 0.1521 -2.1798 -1.7848
H -2.6228 1.2491 1.4464
H -1.5626 -3.2472 -0.3021
C 1.6128 -0.1037 1.3919
H -0.5811 0.9099 0.1277
C -4.4345 -0.6004 2.0985
H 2.1447 -0.9706 -1.8140
H 0.8319 3.0776 -2.5975
C -0.9013 -1.2085 -0.1587
S 2.1689 2.6495 -0.7219
C -1.7890 -2.2645 0.0895
C 1.4091 2.2105 -2.2866
C -2.9424 -2.0742 0.8309
H -3.6156 -2.8970 1.0230
H 0.8802 0.6382 1.7016
H 2.5117 0.0225 1.9964
C -2.3799 0.2641 1.0748
N -5.4008 -0.4395 2.7172
C -1.2244 0.0640 0.3355
H 1.2100 -1.0997 1.5611
C 2.9364 1.0002 -0.3666
C 0.2705 -1.4383 -1.0052
C 1.4624 -0.8043 -0.9848
C -3.2404 -0.8048 1.3326
H 0.7527 1.3542 -2.1427
H 3.5081 0.7134 -1.2526
H 2.1843 1.9967 -3.0212
O 1.0559 2.7775 0.2549
N 1.9870 0.0112 -0.0061

Rotational constants (GHz): 0.949, 0.243, 0.218